A distorted molecule: calculated positions (Å) and forces (eV/Å, ±0.009); atoms in the order of the SMILES, hydrogens last

# O=C1OC[C@H]([SiH3])[C@H]1C1CC1

Energy above the relaxed shape: 0.37 eV

22
positions, forces
O -0.98 -2.70 -0.94 0.29 0.68 -0.01
C -0.32 -2.00 -0.21 -0.93 -0.47 0.23
O 0.49 -2.56 0.69 1.14 0.22 0.69
C 1.17 -1.54 1.50 -2.02 -0.14 0.66
C 1.11 -0.26 0.67 -3.06 -1.09 0.82
Si 1.21 1.29 1.63 0.58 0.64 0.99
C -0.32 -0.49 -0.05 2.44 -0.11 -1.08
C -0.43 0.21 -1.40 -1.28 0.72 1.13
C -1.08 1.60 -1.39 1.22 -0.15 -1.04
C -1.82 0.44 -1.93 -0.80 -0.84 -0.62
H 0.55 -1.48 2.47 1.02 0.10 -1.23
H 2.16 -1.89 1.73 0.38 -0.19 0.02
H 1.84 -0.31 -0.06 1.40 -0.03 -1.51
H 2.44 1.27 2.50 -0.31 0.01 -0.29
H 1.28 2.46 0.76 0.01 0.18 -0.20
H 0.06 1.44 2.53 -0.11 -0.10 -0.07
H -1.13 -0.20 0.58 -0.54 0.16 0.52
H 0.35 0.01 -2.10 0.36 -0.02 -0.27
H -0.65 2.30 -2.10 -0.30 -0.12 0.24
H -1.36 2.03 -0.45 -0.18 0.13 0.54
H -1.97 0.34 -3.02 0.14 0.18 0.81
H -2.65 0.02 -1.35 0.54 0.26 -0.33